Acidities (computed, isolated molecules, 298.15 K, from a machine-learned potential, ±0.5 kcal/mol):

CC(=O)CC1OC1C1CO1

ion formed,atom,deprotonation enthalpy (kcal/mol)
CC(=O)[CH-]C1OC1C1CO1,C,354.6
[CH2-]C(=O)CC1OC1C1CO1,C,358.3

CC(=O)CC1OC1c1ccco1

ion formed,atom,deprotonation enthalpy (kcal/mol)
CC(=O)[CH-]C1OC1c1ccco1,C,353.0
[CH2-]C(=O)CC1OC1c1ccco1,C,360.2

CC(=O)NC1OC1C(N)=O

ion formed,atom,deprotonation enthalpy (kcal/mol)
CC(=O)NC1OC1C([NH-])=O,N,341.3
CC(=O)[N-]C1OC1C(N)=O,N,343.7
[CH2-]C(=O)NC1OC1C(N)=O,C,361.8
CC(=O)NC1O[C-]1C(N)=O,C,369.1

CC(=O)NC1OC1C1CCC1

ion formed,atom,deprotonation enthalpy (kcal/mol)
CC(=O)[N-]C1OC1C1CCC1,N,351.5
[CH2-]C(=O)NC1OC1C1CCC1,C,370.3

CC(=O)NC1OC1CC#N

ion formed,atom,deprotonation enthalpy (kcal/mol)
CC(=O)[N-]C1OC1CC#N,N,340.8
[CH2-]C(=O)NC1OC1CC#N,C,360.1

CC(=O)NC1OC1c1ccc(C)cc1

ion formed,atom,deprotonation enthalpy (kcal/mol)
CC(=O)[N-]C1OC1c1ccc(C)cc1,N,349.6
[CH2-]C(=O)NC1OC1c1ccc(C)cc1,C,368.7

CC(=O)OC1OC1S(C)(=O)=O

ion formed,atom,deprotonation enthalpy (kcal/mol)
[CH2-]C(=O)OC1OC1S(C)(=O)=O,C,352.8
[CH2-]S(=O)(=O)C1OC1OC(C)=O,C,356.3
CC(=O)OC1O[C-]1S(C)(=O)=O,C,358.6

CC(=O)OC1OC1c1ccc(Cl)cc1

ion formed,atom,deprotonation enthalpy (kcal/mol)
[CH2-]C(=O)OC1OC1c1ccc(Cl)cc1,C,359.4